Calculated conformers (isolated molecules, atoms numbered as in the SMILES, hydrogens last, from a machine-learned potential, ±0.4 kJ/mol)

C#CC[C@@H](O)[SiH3]:

conformer: shape | ΔE (kJ/mol)
- 1: C2-C3-C4-O5 58°; C3-C4-O5-H11 -54° | 0.00
- 2: C2-C3-C4-O5 -62°; C3-C4-O5-H11 58° | 3.36
- 3: C2-C3-C4-O5 177°; C3-C4-O5-H11 -179° | 6.89
- 4: C2-C3-C4-O5 68°; C3-C4-O5-H11 -165° | 12.09
- 5: C2-C3-C4-O5 -69°; C3-C4-O5-H11 -180° | 12.76

C#CC[C@@H](O)c1ccc(C)cc1:

- 1: C2-C3-C4-O5 58°; C3-C4-O5-H17 -51°; C3-C4-C6-C7 91° | 0.00
- 2: C2-C3-C4-O5 174°; C3-C4-O5-H17 171°; C3-C4-C6-C7 105° | 2.44
- 3: C2-C3-C4-O5 -58°; C3-C4-O5-H17 49°; C3-C4-C6-C7 -112° | 4.34
- 4: C2-C3-C4-O5 64°; C3-C4-O5-H17 178°; C3-C4-C6-C7 101° | 6.44
- 5: C2-C3-C4-O5 175°; C3-C4-O5-H17 -59°; C3-C4-C6-C7 -82° | 9.10

C#CC[C@@H](O)c1ccco1:

- 1: C2-C3-C4-O5 -58°; C3-C4-O5-H15 54°; C3-C4-C6-C7 -129° | 0.00
- 2: C2-C3-C4-O5 59°; C3-C4-O5-H15 -53°; C3-C4-C6-C7 -117° | 0.40
- 3: C2-C3-C4-O5 170°; C3-C4-O5-H15 169°; C3-C4-C6-C7 2° | 3.08
- 4: C2-C3-C4-O5 173°; C3-C4-O5-H15 79°; C3-C4-C6-C7 118° | 3.80
- 5: C2-C3-C4-O5 -57°; C3-C4-O5-H15 62°; C3-C4-C6-C7 105° | 6.56

C#CC[C@@H](O)c1ccncc1:

- 1: C2-C3-C4-O5 58°; C3-C4-O5-H16 -52°; C3-C4-C6-C7 -101° | 0.00
- 2: C2-C3-C4-O5 -58°; C3-C4-O5-H16 48°; C3-C4-C6-C7 62° | 3.75
- 3: C2-C3-C4-O5 175°; C3-C4-O5-H16 178°; C3-C4-C6-C7 98° | 3.95
- 4: C2-C3-C4-O5 66°; C3-C4-O5-H16 -174°; C3-C4-C6-C7 91° | 8.19
- 5: C2-C3-C4-O5 -64°; C3-C4-O5-H16 179°; C3-C4-C6-C7 88° | 8.55

C#CCC[C@@H](O)CC:

- 1: C2-C3-C4-C5 65°; C3-C4-C5-O6 62°; C4-C5-O6-H15 -170°; C4-C5-C7-C8 180° | 0.00
- 2: C2-C3-C4-C5 179°; C3-C4-C5-O6 59°; C4-C5-O6-H15 -177°; C4-C5-C7-C8 179° | 2.13
- 3: C2-C3-C4-C5 66°; C3-C4-C5-O6 61°; C4-C5-O6-H15 -177°; C4-C5-C7-C8 68° | 2.17
- 4: C2-C3-C4-C5 66°; C3-C4-C5-O6 66°; C4-C5-O6-H15 -171°; C4-C5-C7-C8 -57° | 3.09
- 5: C2-C3-C4-C5 177°; C3-C4-C5-O6 58°; C4-C5-O6-H15 176°; C4-C5-C7-C8 65° | 3.87

C#CCC[C@@H](O)CC#C:

- 1: C2-C3-C4-C5 64°; C3-C4-C5-O6 62°; C4-C5-O6-H16 179°; C4-C5-C7-C8 -177° | 0.00
- 2: C2-C3-C4-C5 178°; C3-C4-C5-O6 60°; C4-C5-O6-H16 175°; C4-C5-C7-C8 -178° | 1.65
- 3: C2-C3-C4-C5 66°; C3-C4-C5-O6 61°; C4-C5-O6-H16 72°; C4-C5-C7-C8 -65° | 2.55
- 4: C2-C3-C4-C5 57°; C3-C4-C5-O6 -78°; C4-C5-O6-H16 51°; C4-C5-C7-C8 56° | 4.38
- 5: C2-C3-C4-C5 63°; C3-C4-C5-O6 63°; C4-C5-O6-H16 -165°; C4-C5-C7-C8 66° | 5.83